Electron affinities of radicals (computed, gas phase, 298.15 K, from a machine-learned potential, ±2 kJ/mol):

{"radical": "N[C](N)C(=O)NCC=O", "anion": "N[C-](N)C(=O)NCC=O", "electron_affinity_kj_per_mol": 102.4}
{"radical": "NC(N)C(=O)N[CH]C=O", "anion": "NC(N)C(=O)N[CH-]C=O", "electron_affinity_kj_per_mol": 179.1}
{"radical": "[NH]C(N)C(=O)NCC=O", "anion": "[NH-]C(N)C(=O)NCC=O", "electron_affinity_kj_per_mol": 181.0}
{"radical": "NC(N)C(=O)[N]CC=O", "anion": "NC(N)C(=O)[N-]CC=O", "electron_affinity_kj_per_mol": 330.4}